Calculated bonds broken and formed (gas phase, 298.15 K, bond dissociation enthalpies in kJ/mol, ±2 kJ/mol):

C#Cc1ccnc(CC)n1 + Cl -> CCc1nccc(Cl)n1 + C#C: ΔH 40.0 kJ/mol
  broken: C-C in C#Cc1ccnc(CC)n1 551.0, Cl-H in Cl 431.1
  formed: C-Cl in CCc1nccc(Cl)n1 384.9, C-H in C#C 557.2